## Vibrations, calculated (isolated molecules, harmonic)

### C#C/C=N\C(=O)CCC#N, C7H6N2O

Vibrational wavenumbers, cm⁻¹: 47, 62, 84, 109, 178, 204, 256, 271, 354, 368, 483, 554, 591, 645, 672, 700, 705, 794, 851, 946, 960, 998, 1018, 1058, 1145, 1219, 1260, 1365, 1388, 1411, 1464, 1470, 1656, 1784, 2158, 2300, 3062, 3080, 3112, 3133, 3161, 3448
Zero-point energy: 72.2 kcal/mol
Entropy at 298.15 K (vibrations below 60 cm^-1 counted as 60): 418.9 J/(mol K)
Rotational constants (GHz): 1.823, 1.229, 0.866

### NC(=O)C/C=N/CC(=O)O, C5H8N2O3

Vibrational wavenumbers, cm⁻¹: 44, 69, 76, 88, 107, 269, 321, 332, 373, 428, 464, 514, 534, 573, 618, 649, 685, 727, 841, 893, 924, 996, 1018, 1090, 1113, 1118, 1181, 1226, 1247, 1297, 1319, 1374, 1403, 1426, 1468, 1480, 1648, 1724, 1766, 1812, 2991, 3014, 3078, 3119, 3143, 3550, 3706, 3769
Zero-point energy: 88.1 kcal/mol
Entropy at 298.15 K (vibrations below 60 cm^-1 counted as 60): 424.7 J/(mol K)
Rotational constants (GHz): 3.211, 0.656, 0.558

### NC(=O)C/C=N\CC(=O)O, C5H8N2O3

Vibrational wavenumbers, cm⁻¹: 29, 54, 80, 124, 142, 246, 254, 387, 403, 420, 477, 515, 546, 604, 637, 659, 695, 750, 821, 896, 914, 988, 1025, 1031, 1086, 1136, 1187, 1206, 1250, 1285, 1321, 1387, 1418, 1426, 1467, 1495, 1645, 1714, 1772, 1808, 3020, 3075, 3110, 3126, 3138, 3556, 3714, 3767
Zero-point energy: 88.4 kcal/mol
Entropy at 298.15 K (vibrations below 60 cm^-1 counted as 60): 420.2 J/(mol K)
Rotational constants (GHz): 2.668, 0.764, 0.647